Electron affinities of radicals (calculated, gas phase, 298.15 K, from a machine-learned potential, ±0.02 eV)

| radical | anion | electron affinity (eV) |
| --- | --- | --- |
| CC#CCC(C)OC(=O)CC[NH] | CC#CCC(C)OC(=O)CC[NH-] | 1.051 |
| CC(=O)N[CH]C(=O)OC(C)C | CC(=O)N[CH-]C(=O)OC(C)C | 1.658 |
| [CH2]C(=O)NCC(=O)OC(C)C | [CH2-]C(=O)NCC(=O)OC(C)C | 1.719 |
| C=C[CH]C(=O)OC(C)C | C=C[CH-]C(=O)OC(C)C | 1.726 |
| C=C(C)[CH]C(=O)OC(C)CC1CCC1 | C=C(C)[CH-]C(=O)OC(C)CC1CCC1 | 1.776 |
| CC#CCC(C)OC(=O)[CH]CN | CC#CCC(C)OC(=O)[CH-]CN | 1.914 |
| [CH2]C(=O)NCC(C)OC(=O)Cc1ccc(Cl)cc1 | [CH2-]C(=O)NCC(C)OC(=O)Cc1ccc(Cl)cc1 | 1.997 |
| C=C(C)[CH]C(=O)OC(C)Cc1ccc(Cl)cc1 | C=C(C)[CH-]C(=O)OC(C)Cc1ccc(Cl)cc1 | 2.033 |
| [CH2]S(=O)CC(C)OC(=O)CCC=C | C=CCCC(=O)OC(C)CS([CH2-])=O | 2.070 |
| C=CCC(C)OC(=O)[CH]Br | C=CCC(C)OC(=O)[CH-]Br | 2.102 |
| [CH2]C(=O)CCC(=O)OC(C)Cc1cccs1 | [CH2-]C(=O)CCC(=O)OC(C)Cc1cccs1 | 2.171 |
| C=CCCC(=O)OC(C)[CH]S(C)=O | C=CCCC(=O)OC(C)[CH-]S(C)=O | 2.194 |
| C=CC[CH]C(=O)OC(C)CS(C)=O | C=CC[CH-]C(=O)OC(C)CS(C)=O | 2.217 |
| CC(=O)C[CH]C(=O)OC(C)Cc1cccs1 | CC(=O)C[CH-]C(=O)OC(C)Cc1cccs1 | 2.221 |
| CC(=O)[CH]CC(=O)OC(C)Cc1cccs1 | CC(=O)[CH-]CC(=O)OC(C)Cc1cccs1 | 2.227 |
| CC#CCC(C)OC(=O)[CH][SiH3] | CC#CCC(C)OC(=O)[CH-][SiH3] | 2.399 |
| CC(=O)NCC(C)OC(=O)[CH]c1ccc(Cl)cc1 | CC(=O)NCC(C)OC(=O)[CH-]c1ccc(Cl)cc1 | 2.435 |
| [CH2]C(=O)CC(=O)OC(C)C[N+](=O)[O-] | [CH2-]C(=O)CC(=O)OC(C)C[N+](=O)[O-] | 2.531 |
| C=C(C)CC(C)OC(=O)[CH]C(F)F | C=C(C)CC(C)OC(=O)[CH-]C(F)F | 2.619 |
| CC(=O)[N]CC(=O)OC(C)C | CC(=O)[N-]CC(=O)OC(C)C | 2.895 |
| CC(=O)[N]CC(C)OC(=O)Cc1ccc(Cl)cc1 | CC(=O)[N-]CC(C)OC(=O)Cc1ccc(Cl)cc1 | 3.084 |
| CC(=O)[CH]C(=O)OC(C)C[N+](=O)[O-] | CC(=O)[CH-]C(=O)OC(C)C[N+](=O)[O-] | 3.089 |